Electron affinities of radicals (computed, isolated molecules, 298.15 K, ±0.6 kcal/mol)

| radical | anion | electron affinity (kcal/mol) |
| --- | --- | --- |
| [CH2]S(=O)(=O)CNC(=O)OCC(=O)O | [CH2-]S(=O)(=O)CNC(=O)OCC(=O)O | 64.7 |
| CS(=O)(=O)[CH]NC(=O)OCC(=O)O | CS(=O)(=O)[CH-]NC(=O)OCC(=O)O | 60.3 |
| CS(=O)(=O)C[N]C(=O)OCC(=O)O | CS(=O)(=O)C[N-]C(=O)OCC(=O)O | 93.7 |
| CS(=O)(=O)CNC(=O)O[CH]C(=O)O | CS(=O)(=O)CNC(=O)O[CH-]C(=O)O | 55.1 |
| CS(=O)(=O)CNC(=O)OCC([O])=O | CS(=O)(=O)CNC(=O)OCC(=O)[O-] | 100.7 |